Conformers of CCO[C@@H]1[C@@H](COCO)[C@@H](CCO)C[C@]1(N)Cl (computed, gas phase, atoms numbered as in the SMILES, hydrogens last, ±0.1 kcal/mol)

conformer: shape | ΔE (kcal/mol)
- 1: C1-C2-O3-C4 -179°; C2-O3-C4-C5 -163°; C4-C5-C6-O7 -179°; C5-C6-O7-C8 -174°; C6-O7-C8-O9 157°; hydrogen bond O9-H···O13 2.24 Å; hydrogen bond O13-H···O7 1.85 Å | 0.00
- 2: C1-C2-O3-C4 80°; C2-O3-C4-C5 -132°; C4-C5-C6-O7 58°; C5-C6-O7-C8 163°; C6-O7-C8-O9 -161°; hydrogen bond O9-H···O13 1.92 Å | 0.15
- 3: C1-C2-O3-C4 174°; C2-O3-C4-C5 30°; C4-C5-C6-O7 54°; C5-C6-O7-C8 173°; C6-O7-C8-O9 -68° | 0.95
- 4: C1-C2-O3-C4 174°; C2-O3-C4-C5 -147°; C4-C5-C6-O7 58°; C5-C6-O7-C8 -173°; C6-O7-C8-O9 -71° | 1.62
- 5: C1-C2-O3-C4 -174°; C2-O3-C4-C5 -75°; C4-C5-C6-O7 -60°; C5-C6-O7-C8 -89°; C6-O7-C8-O9 -71° | 2.29